Reaction enthalpies from bond strengths, calculated (isolated molecules, 298.15 K, bond dissociation enthalpies in kJ/mol, from a machine-learned potential, ±2 kJ/mol):

O=CC(Br)CCC(=O)O + hydrogen, [H][H] → O=CCCC(Br)C=O + water, O
Broken: C-O in O=CC(Br)CCC(=O)O 462.8, H-H in hydrogen, [H][H] 435.4
Formed: C-H in O=CCCC(Br)C=O 376.2, O-H in water, O 496.4
ΔH = 898.2 - 872.6 = 25.6 kJ/mol